## Conformers (computed, gas phase, atoms numbered as in the SMILES, hydrogens last, machine-learned potential, ±0.1 kcal/mol)

### CC(=O)O[C@H]1CCC[C@@H]1C(C)C

| conformer | shape | energy above the lowest (kcal/mol) |
| --- | --- | --- |
| 1 | C1-C2-O4-C5 179°; C2-O4-C5-C6 81°; C8-C9-C10-C11 56° | 0.00 |
| 2 | C1-C2-O4-C5 180°; C2-O4-C5-C6 170°; C8-C9-C10-C11 62° | 0.41 |
| 3 | C1-C2-O4-C5 179°; C2-O4-C5-C6 83°; C8-C9-C10-C11 -170° | 0.76 |
| 4 | C1-C2-O4-C5 179°; C2-O4-C5-C6 81°; C8-C9-C10-C11 65° | 1.17 |
| 5 | C1-C2-O4-C5 179°; C2-O4-C5-C6 162°; C8-C9-C10-C11 166° | 1.21 |

### C1CC[C@]23CCS[C@@H]2C[C@H]3C1

| conformer | shape | energy above the lowest (kcal/mol) |
| --- | --- | --- |
| 1 | differs in other angles | 0.00 |
| 2 | differs in other angles | 0.23 |

### O=C(c1cnccn1)n1cccc1CCC[C@H]1CCNCN1

| conformer | shape | energy above the lowest (kcal/mol) |
| --- | --- | --- |
| 1 | O1-C2-C3-C4 37°; O1-C2-N9-C10 -166°; C12-C13-C14-C15 97°; C13-C14-C15-C16 -67°; C14-C15-C16-C17 171°; C16 on C17 equatorial | 0.00 |
| 2 | O1-C2-C3-C4 34°; O1-C2-N9-C10 -162°; C12-C13-C14-C15 -8°; C13-C14-C15-C16 -176°; C14-C15-C16-C17 -60°; C16 on C17 equatorial | 0.05 |
| 3 | O1-C2-C3-C4 -36°; O1-C2-N9-C10 -24°; C12-C13-C14-C15 108°; C13-C14-C15-C16 -57°; C14-C15-C16-C17 85°; C16 on C17 equatorial | 0.82 |
| 4 | O1-C2-C3-C4 38°; O1-C2-N9-C10 -165°; C12-C13-C14-C15 95°; C13-C14-C15-C16 -170°; C14-C15-C16-C17 -66°; C16 on C17 equatorial | 0.94 |
| 5 | O1-C2-C3-C4 36°; O1-C2-N9-C10 -160°; C12-C13-C14-C15 -106°; C13-C14-C15-C16 176°; C14-C15-C16-C17 62°; C16 on C17 equatorial | 1.26 |

### N[C@H](C[N+](=O)[O-])c1ccccc1

| conformer | shape | energy above the lowest (kcal/mol) |
| --- | --- | --- |
| 1 | H13-N1-C2-C3 -174°; N1-C2-C3-N4 73°; C2-C3-N4-O5 -78°; N1-C2-C7-C8 -148°; hydrogen bond N1-H···O5 2.28 Å | 0.00 |
| 2 | H13-N1-C2-C3 172°; N1-C2-C3-N4 177°; C2-C3-N4-O5 -59°; N1-C2-C7-C8 -143° | 0.66 |
| 3 | H13-N1-C2-C3 57°; N1-C2-C3-N4 -77°; C2-C3-N4-O5 -120°; N1-C2-C7-C8 34°; hydrogen bond N1-H···O6 2.22 Å | 0.92 |
| 4 | H13-N1-C2-C3 -63°; N1-C2-C3-N4 55°; C2-C3-N4-O5 -115°; N1-C2-C7-C8 -122° | 1.63 |
| 5 | H13-N1-C2-C3 -51°; N1-C2-C3-N4 178°; C2-C3-N4-O5 120°; N1-C2-C7-C8 63° | 2.72 |